Isomers (calculated, gas phase, 298.15 K)

C16H23N (±0.7 kcal/mol)

{"isomer": "CC(C)(C)c1cc2cccc(C(C)(C)C)c2[nH]1", "enthalpy_above_the_lowest_of_these_kcal_per_mol": 0.0}
{"isomer": "CC(C)(C)c1ccc2c(C(C)(C)C)c[nH]c2c1", "enthalpy_above_the_lowest_of_these_kcal_per_mol": 1.5}
{"isomer": "Nc1ccc([C@@H]2CC[C@@H](C3CCC3)CC2)cc1", "enthalpy_above_the_lowest_of_these_kcal_per_mol": 23.1}
{"isomer": "c1ccc2c(c1)CCC[C@H]1CCCCNC[C@H]21", "enthalpy_above_the_lowest_of_these_kcal_per_mol": 24.8}
{"isomer": "c1ccc(NC[C@]23CCCCC[C@H]2CC3)cc1", "enthalpy_above_the_lowest_of_these_kcal_per_mol": 33.0}
{"isomer": "C=Cc1ccc2c(c1)CC[C@H](N(C)C)CCC2", "enthalpy_above_the_lowest_of_these_kcal_per_mol": 36.9}
{"isomer": "C=C[C@H](Cc1ccccc1)N/C=C/C(C)(C)C", "enthalpy_above_the_lowest_of_these_kcal_per_mol": 40.0}
{"isomer": "C=C[C@@H](C[C@@H](C=C)C(C)(C)C)c1ccncc1", "enthalpy_above_the_lowest_of_these_kcal_per_mol": 42.5}
{"isomer": "CN(c1cccc2c1CC2)C1CCCCCC1", "enthalpy_above_the_lowest_of_these_kcal_per_mol": 47.3}
{"isomer": "C=C[C@H](C[C@@H](C=C)N(C)C)c1ccc(C)cc1", "enthalpy_above_the_lowest_of_these_kcal_per_mol": 53.3}
{"isomer": "C#Cc1cc(CC)cc(N(C)CC(C)(C)C)c1", "enthalpy_above_the_lowest_of_these_kcal_per_mol": 55.1}
{"isomer": "C#C[C@H]1NCCCCC[C@@H]1C#CC1CCCC1", "enthalpy_above_the_lowest_of_these_kcal_per_mol": 103.7}

C8H11BrO2 (±0.5 kcal/mol)

{"isomer": "O=C1OC[C@H](Br)[C@H]1C1CCC1", "enthalpy_above_the_lowest_of_these_kcal_per_mol": 0.0}
{"isomer": "C=C[C@H](OC(=O)CBr)C1CC1", "enthalpy_above_the_lowest_of_these_kcal_per_mol": 19.6}

C8H13NO3 (±0.5 kcal/mol)

{"isomer": "C=C(C)CC(=O)[C@H](O)NC(C)=O", "enthalpy_above_the_lowest_of_these_kcal_per_mol": 0.0}
{"isomer": "C=C(C)[C@H](O)C(=O)CNC(C)=O", "enthalpy_above_the_lowest_of_these_kcal_per_mol": 3.6}
{"isomer": "CC(=O)C[C@H](O)[C@H](O)CCC#N", "enthalpy_above_the_lowest_of_these_kcal_per_mol": 3.6}
{"isomer": "CC(=O)CC[C@H](O)[C@H](O)CC#N", "enthalpy_above_the_lowest_of_these_kcal_per_mol": 4.6}
{"isomer": "NC[C@H](O)[C@@H](O)Cc1ccco1", "enthalpy_above_the_lowest_of_these_kcal_per_mol": 16.5}
{"isomer": "NCC[C@H](O)[C@H](O)c1ccco1", "enthalpy_above_the_lowest_of_these_kcal_per_mol": 18.0}

C5H10O4 (±0.4 kcal/mol)

{"isomer": "CC[C@H](O)C(=O)OCO", "enthalpy_above_the_lowest_of_these_kcal_per_mol": 0.0}
{"isomer": "CCCOC(=O)C(O)O", "enthalpy_above_the_lowest_of_these_kcal_per_mol": 2.5}
{"isomer": "CCOC(=O)[C@H](O)CO", "enthalpy_above_the_lowest_of_these_kcal_per_mol": 4.0}
{"isomer": "CC(=O)OC(CO)CO", "enthalpy_above_the_lowest_of_these_kcal_per_mol": 5.5}
{"isomer": "C[C@H](O)C(=O)OCCO", "enthalpy_above_the_lowest_of_these_kcal_per_mol": 6.0}
{"isomer": "COC(=O)C(CO)CO", "enthalpy_above_the_lowest_of_these_kcal_per_mol": 7.1}
{"isomer": "CCOC(=O)[C@H](O)OC", "enthalpy_above_the_lowest_of_these_kcal_per_mol": 11.7}
{"isomer": "COCOC(=O)[C@H](C)O", "enthalpy_above_the_lowest_of_these_kcal_per_mol": 12.8}

C12H11F3 (±0.2 kcal/mol)

{"isomer": "FC(F)(F)/C=C/C=C/Cc1ccccc1", "enthalpy_above_the_lowest_of_these_kcal_per_mol": 0.0}
{"isomer": "FC(F)(F)/C=C/C=C\\Cc1ccccc1", "enthalpy_above_the_lowest_of_these_kcal_per_mol": 1.7}
{"isomer": "FC(F)(F)/C=C\\C=C\\Cc1ccccc1", "enthalpy_above_the_lowest_of_these_kcal_per_mol": 2.3}
{"isomer": "FC(F)(F)/C=C\\C=C/Cc1ccccc1", "enthalpy_above_the_lowest_of_these_kcal_per_mol": 4.1}

C7H10N2O3 (±0.5 kcal/mol)

{"isomer": "CC(C)N1C(=O)CC(=O)NC1=O", "enthalpy_above_the_lowest_of_these_kcal_per_mol": 0.0}
{"isomer": "COC(=O)/N=C/C=C\\NC(C)=O", "enthalpy_above_the_lowest_of_these_kcal_per_mol": 35.5}
{"isomer": "COC(=O)C[C@](N)(C#N)C(C)=O", "enthalpy_above_the_lowest_of_these_kcal_per_mol": 43.2}
{"isomer": "COC(=O)[C@H]1CN(C#N)CCO1", "enthalpy_above_the_lowest_of_these_kcal_per_mol": 63.2}
{"isomer": "OCN(O)c1ccccc1NO", "enthalpy_above_the_lowest_of_these_kcal_per_mol": 114.1}

C15H13N3O2 (±0.3 kcal/mol)

{"isomer": "O=C(Oc1nnc2c(n1)C[C@H]1CC[C@@H]21)c1ccccc1", "enthalpy_above_the_lowest_of_these_kcal_per_mol": 0.0}
{"isomer": "O=C(Oc1nnc2c(n1)C[C@H]1CC[C@H]21)c1ccccc1", "enthalpy_above_the_lowest_of_these_kcal_per_mol": 24.5}

C6H12N2S (±0.19 kcal/mol)

{"isomer": "C1CS[C@H]2NCN[C@H]2C1", "enthalpy_above_the_lowest_of_these_kcal_per_mol": 0.0}
{"isomer": "C1CS[C@H]2NCN[C@@H]2C1", "enthalpy_above_the_lowest_of_these_kcal_per_mol": 1.8}